# Conformers, calculated (isolated molecules, atoms numbered as in the SMILES, hydrogens last, ±0.1 kcal/mol)

## Cc1cccnc1O

| conformer | shape | relative energy (kcal/mol) |
| --- | --- | --- |
| 1 | N6-C7-O8-H15 0° | 0.00 |
| 2 | N6-C7-O8-H15 -180° | 5.33 |

## Cc1ncccc1CN

| conformer | shape | relative energy (kcal/mol) |
| --- | --- | --- |
| 1 | C6-C7-C8-N9 9°; C7-C8-N9-H18 70° | 0.00 |
| 2 | C6-C7-C8-N9 -95°; C7-C8-N9-H18 -59° | 0.40 |

## Clc1cccnc1Cc1ccccc1

| conformer | shape | relative energy (kcal/mol) |
| --- | --- | --- |
| 1 | N6-C7-C8-C9 -97°; C7-C8-C9-C10 -119° | 0.00 |
| 2 | N6-C7-C8-C9 0°; C7-C8-C9-C10 -90° | 1.91 |

## FC(F)(F)c1ncccc1S

| conformer | shape | relative energy (kcal/mol) |
| --- | --- | --- |
| 1 | F1-C2-C5-N6 -122°; C9-C10-S11-H15 -172° | 0.00 |
| 2 | F1-C2-C5-N6 -134°; C9-C10-S11-H15 -16° | 0.61 |

## N#Cc1cccnc1C=O

| conformer | shape | relative energy (kcal/mol) |
| --- | --- | --- |
| 1 | N7-C8-C9-O10 -180° | 0.00 |
| 2 | N7-C8-C9-O10 0° | 2.43 |

## N#Cc1cccnc1S

| conformer | shape | relative energy (kcal/mol) |
| --- | --- | --- |
| 1 | N7-C8-S9-H13 -179° | 0.00 |
| 2 | N7-C8-S9-H13 -1° | 0.11 |